Computed forces (±0.009 eV/Å), one bond to hydrogen stretched or pressed. Atoms in the order of the SMILES, hydrogens last

molecule                bond    relaxed length (Å)  length (Å)  force on H, away from its neighbour (eV/Å)  energy above the relaxed shape (eV)
CC#CC[C@@H](C=O)C(=O)O  C1–H12  1.088               1.306       -3.945                                      0.527